# Vibrations (computed, gas phase, harmonic)

## CS(=O)(=O)[C@H]1NCSC[C@H]1Nc1cncnn1, C8H13N5O2S2

Frequencies (harmonic, cm-1): 27, 58, 65, 98, 105, 138, 144, 177, 194, 224, 235, 242, 305, 322, 332, 386, 396, 420, 455, 471, 509, 542, 548, 581, 633, 661, 704, 718, 745, 772, 783, 810, 826, 869, 890, 910, 925, 959, 969, 975, 995, 1037, 1045, 1082, 1093, 1127, 1144, 1170, 1188, 1206, 1228, 1245, 1271, 1293, 1311, 1332, 1345, 1349, 1350, 1363, 1390, 1421, 1454, 1456, 1468, 1469, 1477, 1501, 1535, 1599, 1633, 3030, 3042, 3050, 3053, 3064, 3131, 3141, 3156, 3169, 3187, 3219, 3508, 3552
Zero-point energy: 145.8 kcal/mol
Entropy at 298.15 K (vibrations below 60 cm^-1 counted as 60): 531.0 J/(mol K)
Rotational constants (GHz): 0.559, 0.294, 0.220

## CS(=O)(=O)[C@H]1NCSC[C@@H]1Nc1cncnn1, C8H13N5O2S2

Frequencies (harmonic, cm-1): 39, 52, 56, 64, 115, 153, 156, 189, 193, 224, 239, 262, 274, 330, 343, 385, 397, 434, 449, 473, 491, 516, 543, 570, 633, 651, 674, 694, 730, 762, 772, 781, 795, 857, 898, 908, 911, 967, 970, 978, 991, 1026, 1043, 1070, 1086, 1117, 1156, 1185, 1190, 1212, 1216, 1250, 1273, 1309, 1318, 1330, 1343, 1348, 1366, 1372, 1392, 1421, 1443, 1457, 1467, 1468, 1480, 1502, 1526, 1575, 1629, 3063, 3074, 3081, 3093, 3096, 3137, 3151, 3161, 3169, 3182, 3221, 3544, 3566
Zero-point energy: 145.8 kcal/mol
Entropy at 298.15 K (vibrations below 60 cm^-1 counted as 60): 532.9 J/(mol K)
Rotational constants (GHz): 0.594, 0.290, 0.223